# Bond dissociation enthalpy by substituent, calculated (gas phase, 298.15 K, from a machine-learned potential, ±0.02 eV)

substituent: molecule | product | bond dissociation enthalpy (eV)
fluoromethyl: N#CC(C#N)CCF | N#C[C](C#N)CCF + [H] | 3.762
acetoxy: CC(=O)OCC(C#N)C#N | CC(=O)OC[C](C#N)C#N + [H] | 3.775
carboxymethyl: N#CC(C#N)CCC(=O)O | N#C[C](C#N)CCC(=O)O + [H] | 3.758
H: CC(C#N)C#N | C[C](C#N)C#N + [H] | 3.692
4-(trifluoromethyl)phenyl: N#CC(C#N)Cc1ccc(C(F)(F)F)cc1 | N#C[C](C#N)Cc1ccc(C(F)(F)F)cc1 + [H] | 3.728
allyl: C=CCCC(C#N)C#N | C=CCC[C](C#N)C#N + [H] | 3.733